# Vibrations, computed (gas phase, harmonic)

## CN(C)[C@@H](NCN)C(=O)O, C5H13N3O2

Harmonic vibrations (cm^-1): 59, 86, 103, 130, 201, 215, 218, 236, 271, 333, 344, 386, 401, 490, 521, 540, 608, 722, 772, 853, 880, 921, 931, 958, 1049, 1072, 1083, 1120, 1147, 1165, 1191, 1205, 1233, 1260, 1313, 1320, 1355, 1390, 1415, 1441, 1446, 1473, 1488, 1497, 1510, 1518, 1525, 1533, 1634, 1838, 3003, 3010, 3018, 3032, 3086, 3090, 3092, 3113, 3119, 3494, 3498, 3578, 3596
Zero-point energy: 126.0 kcal/mol
Entropy at 298.15 K (vibrations below 60 cm^-1 counted as 60): 432.6 J/(mol K)
Rotational constants (GHz): 1.675, 1.105, 0.786

## C#CC[C@@H](C=C)O/C=C\CCl, C9H11ClO

Harmonic vibrations (cm^-1): 11, 26, 54, 70, 94, 102, 162, 232, 264, 296, 324, 338, 388, 468, 502, 520, 636, 647, 662, 711, 744, 780, 856, 932, 941, 955, 956, 965, 1012, 1015, 1090, 1115, 1144, 1159, 1222, 1248, 1273, 1300, 1309, 1316, 1353, 1375, 1438, 1467, 1485, 1497, 1696, 1718, 2182, 3031, 3056, 3103, 3104, 3145, 3161, 3171, 3177, 3214, 3241, 3464
Zero-point energy: 110.0 kcal/mol
Entropy at 298.15 K (vibrations below 60 cm^-1 counted as 60): 475.9 J/(mol K)
Rotational constants (GHz): 1.997, 0.356, 0.332

## COc1ccc(-c2ccc(C3CC3)s2)cc1, C14H14OS

Harmonic vibrations (cm^-1): 28, 39, 47, 72, 91, 126, 165, 195, 238, 259, 270, 316, 382, 397, 422, 438, 478, 518, 544, 575, 596, 632, 649, 699, 733, 756, 795, 809, 814, 823, 836, 847, 889, 900, 937, 949, 973, 977, 1030, 1052, 1058, 1077, 1082, 1086, 1129, 1132, 1164, 1183, 1198, 1205, 1213, 1227, 1235, 1285, 1291, 1321, 1337, 1367, 1401, 1450, 1472, 1479, 1507, 1511, 1518, 1522, 1562, 1596, 1622, 1663, 3022, 3090, 3147, 3153, 3157, 3159, 3180, 3187, 3205, 3207, 3219, 3221, 3236, 3249
Zero-point energy: 152.4 kcal/mol
Entropy at 298.15 K (vibrations below 60 cm^-1 counted as 60): 508.3 J/(mol K)
Rotational constants (GHz): 1.922, 0.183, 0.170

## C[Si](C)(C)[C@@]12C[C@@H](OC(F)(F)F)CC[C@@H]1CC[C@@H](F)CCO2, C15H26F4O2Si

Harmonic vibrations (cm^-1): 23, 41, 43, 49, 57, 70, 113, 119, 135, 146, 170, 183, 189, 196, 210, 224, 226, 239, 241, 250, 258, 266, 280, 305, 324, 342, 359, 371, 422, 436, 453, 470, 479, 500, 532, 602, 627, 635, 650, 676, 685, 689, 693, 696, 702, 759, 767, 781, 804, 838, 850, 859, 866, 871, 873, 890, 905, 933, 955, 970, 994, 1019, 1029, 1041, 1072, 1075, 1079, 1100, 1125, 1153, 1156, 1160, 1162, 1178, 1204, 1241, 1252, 1263, 1270, 1289, 1293, 1294, 1303, 1304, 1323, 1328, 1332, 1344, 1357, 1367, 1382, 1388, 1395, 1400, 1408, 1419, 1422, 1436, 1437, 1460, 1461, 1464, 1464, 1471, 1473, 1480, 1483, 1487, 1492, 1498, 1508, 1510, 2984, 3023, 3025, 3032, 3032, 3033, 3034, 3035, 3041, 3047, 3055, 3059, 3079, 3089, 3090, 3095, 3098, 3101, 3103, 3105, 3111, 3116, 3121, 3124, 3126, 3131
Zero-point energy: 251.9 kcal/mol
Entropy at 298.15 K (vibrations below 60 cm^-1 counted as 60): 672.7 J/(mol K)
Rotational constants (GHz): 0.397, 0.165, 0.145